Conformers of CC(C)(CS(=O)(=O)Nc1nnccc1CCO)[C@@H]1CCC[C@H]1F (computed, gas phase, atoms numbered as in the SMILES, hydrogens last, from a machine-learned potential, ±0.004 eV):

conformer,shape,energy above the lowest (eV)
1,C1-C2-C4-S5 79°; C2-C4-S5-O6 -52°; C4-S5-N8-C9 87°; S5-N8-C9-N10 -54°; C13-C14-C15-C16 99°,0.000
2,C1-C2-C4-S5 60°; C2-C4-S5-O6 172°; C4-S5-N8-C9 -85°; S5-N8-C9-N10 70°; C13-C14-C15-C16 -112°; hydrogen bond O17-H···O6 2.09 Å,0.004
3,C1-C2-C4-S5 41°; C2-C4-S5-O6 173°; C4-S5-N8-C9 -59°; S5-N8-C9-N10 9°; C13-C14-C15-C16 95°,0.014
4,C1-C2-C4-S5 56°; C2-C4-S5-O6 -65°; C4-S5-N8-C9 83°; S5-N8-C9-N10 -41°; C13-C14-C15-C16 -100°,0.073
5,C1-C2-C4-S5 64°; C2-C4-S5-O6 -62°; C4-S5-N8-C9 80°; S5-N8-C9-N10 -37°; C13-C14-C15-C16 -4°,0.079